**Reaction enthalpies from bond strengths (computed, isolated molecules, 298.15 K, bond dissociation enthalpies in kJ/mol, ±2 kJ/mol)**

CCNC(=O)C(CC(C)=O)C(C)=O + hydrogen fluoride (F) -> CC(=O)F + CCNC(=O)CCC(C)=O: ΔH -8 kJ/mol
  broken: C-C in CCNC(=O)C(CC(C)=O)C(C)=O 333, F-H in hydrogen fluoride (F) 570
  formed: C-F in CC(=O)F 509, C-H in CCNC(=O)CCC(C)=O 402